Reaction enthalpies from bond strengths (calculated, gas phase, 298.15 K, bond dissociation enthalpies in kJ/mol, machine-learned potential, ±3 kJ/mol):

CC(=O)Oc1cccc(CCC2CC2)c1 + O (water) → CC(=O)OO (peracetic acid) + c1ccc(CCC2CC2)cc1; broken O-C in CC(=O)Oc1cccc(CCC2CC2)c1 421.1, O-H in O (water) 496.4; formed O-O in CC(=O)OO (peracetic acid) 191.6, C-H in c1ccc(CCC2CC2)cc1 470.2; ΔH 917.5 - 661.8 = 255.7 kJ/mol

O=[N+]([O-])Oc1ccc(C(F)(F)F)cc1 + Cl (hydrogen chloride) → O=[N+]([O-])Oc1ccc(C(F)(F)F)cc1Cl + [H][H] (hydrogen); broken C-H in O=[N+]([O-])Oc1ccc(C(F)(F)F)cc1 483.6, Cl-H in Cl (hydrogen chloride) 431.1; formed C-Cl in O=[N+]([O-])Oc1ccc(C(F)(F)F)cc1Cl 408.3, H-H in [H][H] (hydrogen) 435.4; ΔH 914.7 - 843.7 = 71.0 kJ/mol